Calculated reaction energies (gas phase, 298.15 K, from a machine-learned potential, ±0.7 kcal/mol)

reaction: type, reaction enthalpy (kcal/mol), Gibbs energy of reaction (kcal/mol)
Cc1cccc(C(=O)CCl)c1 + methylamine (CN) → CN=C(CCl)c1cccc(C)c1 + water (O): imine formation with methylamine, -1.0, 0.1
Cc1cccc(C(=O)CF)c1 + hydroxylamine (NO) → Cc1cccc(C(CF)=NO)c1 + water (O): oxime formation, -10.4, -8.9
Cc1cccc(C(=O)CN)c1 + methane (C) → Cc1cccc(C)c1 + NCC=O: exchange of groups with methane, 10.5, 7.6